**Calculated enthalpies of isomers (gas phase, 298.15 K)**

C12H20 (±2 kJ/mol)

isomer: relative enthalpy (kJ/mol)
C=C[C@@]12CCCC[C@H]1CCCC2: 0
C1CC[C@]23CC[C@H]2CCC[C@@H]3C1: 9
C1CC[C@H]2CC[C@]23CCC[C@@H]3C1: 36
C1C[C@H]2CC[C@@H]3CC[C@H]3C[C@@H]2C1: 41
C1CC[C@H]2CC[C@H]3C[C@H]3[C@@H]2CC1: 57
C#CC1(C(C)(C)C)CCCCC1: 117
C#C[C@H]1CCCCC[C@@H]1C(C)C: 146
C#C[C@H]1CCCC[C@@H](CC)CC1: 167

C10H14N2O3S (±1.1 kJ/mol)

NS(=O)(=O)[C@H]1CCC[C@@H]1Oc1cccnc1: 0
NS(=O)(=O)[C@H]1CCC[C@H]1Oc1cccnc1: 14

C5H8F3NO (±0.8 kJ/mol)

CC/C=N/COC(F)(F)F: 0
CC/C=N\COC(F)(F)F: 23

C8H14O (±0.8 kJ/mol)

C=C[C@H]1CCC[C@@H]1CO: 0
C=C[C@H]1CCC[C@H]1CO: 6